Conformers, computed (gas phase, atoms numbered as in the SMILES, hydrogens last, machine-learned potential, ±0.4 kJ/mol)

**O[C@H](C[C@H]1CC[C@H](Oc2ccncn2)C1)C(F)(F)F**

conformer: shape | ΔE (kJ/mol)
1: H20-O1-C2-C3 56°; O1-C2-C3-C4 59°; C2-C3-C4-C5 62°; C6-C7-O8-C9 76°; C7-O8-C9-C10 -180° | 0.00
2: H20-O1-C2-C3 -179°; O1-C2-C3-C4 178°; C2-C3-C4-C5 -177°; C6-C7-O8-C9 75°; C7-O8-C9-C10 -180° | 1.94
3: H20-O1-C2-C3 57°; O1-C2-C3-C4 63°; C2-C3-C4-C5 75°; C6-C7-O8-C9 166°; C7-O8-C9-C10 180° | 8.27
4: H20-O1-C2-C3 -178°; O1-C2-C3-C4 178°; C2-C3-C4-C5 91°; C6-C7-O8-C9 75°; C7-O8-C9-C10 -179° | 8.46

**O[C@H](C[C@@H]1CC[C@@H](Oc2ccncn2)C1)C(F)(F)F**

1: H20-O1-C2-C3 -177°; O1-C2-C3-C4 64°; C2-C3-C4-C5 -180°; C6-C7-O8-C9 -81°; C7-O8-C9-C10 179° | 0.00
2: H20-O1-C2-C3 -178°; O1-C2-C3-C4 69°; C2-C3-C4-C5 -72°; C6-C7-O8-C9 -78°; C7-O8-C9-C10 177° | 1.44
3: H20-O1-C2-C3 -179°; O1-C2-C3-C4 72°; C2-C3-C4-C5 -69°; C6-C7-O8-C9 -166°; C7-O8-C9-C10 -180° | 1.85
4: H20-O1-C2-C3 -178°; O1-C2-C3-C4 176°; C2-C3-C4-C5 -59°; C6-C7-O8-C9 -77°; C7-O8-C9-C10 178° | 2.27
5: H20-O1-C2-C3 -179°; O1-C2-C3-C4 174°; C2-C3-C4-C5 -58°; C6-C7-O8-C9 -167°; C7-O8-C9-C10 -179° | 3.13

**CSc1ccc(-c2ccc(N)cc2)o1**

1: C1-S2-C3-C4 -112°; C5-C6-C7-C8 -180°; C9-C10-N11-H22 27° | 0.00
2: C1-S2-C3-C4 108°; C5-C6-C7-C8 170°; C9-C10-N11-H22 -26° | 0.09
3: C1-S2-C3-C4 -107°; C5-C6-C7-C8 -171°; C9-C10-N11-H22 -26° | 0.21
4: C1-S2-C3-C4 0°; C5-C6-C7-C8 -5°; C9-C10-N11-H22 28° | 5.79

**C=C[C@H](N/C=C/Cl)C(C)C**

1: C1-C2-C3-N4 -118°; C2-C3-N4-C5 68°; C3-N4-C5-C6 13°; C2-C3-C8-C9 -53° | 0.00
2: C1-C2-C3-N4 -128°; C2-C3-N4-C5 153°; C3-N4-C5-C6 12°; C2-C3-C8-C9 52° | 0.06
3: C1-C2-C3-N4 -111°; C2-C3-N4-C5 66°; C3-N4-C5-C6 -142°; C2-C3-C8-C9 -177° | 2.51
4: C1-C2-C3-N4 -8°; C2-C3-N4-C5 168°; C3-N4-C5-C6 141°; C2-C3-C8-C9 60° | 3.18

**C=C[C@H](N/C=C/S)C(F)(F)F**

1: C1-C2-C3-N4 0°; C2-C3-N4-C5 78°; C3-N4-C5-C6 6°; C5-C6-S7-H19 -107°; C2-C3-C8-F9 -169° | 0.00
2: C1-C2-C3-N4 -7°; C2-C3-N4-C5 85°; C3-N4-C5-C6 -154°; C5-C6-S7-H19 108°; C2-C3-C8-F9 69° | 1.47
3: C1-C2-C3-N4 -15°; C2-C3-N4-C5 148°; C3-N4-C5-C6 -6°; C5-C6-S7-H19 105°; C2-C3-C8-F9 -57° | 2.18
4: C1-C2-C3-N4 -13°; C2-C3-N4-C5 161°; C3-N4-C5-C6 145°; C5-C6-S7-H19 9°; C2-C3-C8-F9 -174° | 9.19
5: C1-C2-C3-N4 -113°; C2-C3-N4-C5 72°; C3-N4-C5-C6 -135°; C5-C6-S7-H19 3°; C2-C3-C8-F9 67° | 12.18

**C=C[C@H](N/C=C\S)C(F)(F)F**

1: C1-C2-C3-N4 -12°; C2-C3-N4-C5 157°; C3-N4-C5-C6 156°; C5-C6-S7-H19 -109°; C2-C3-C8-F9 -176° | 0.00
2: C1-C2-C3-N4 -5°; C2-C3-N4-C5 85°; C3-N4-C5-C6 -151°; C5-C6-S7-H19 122°; C2-C3-C8-F9 69° | 0.95
3: C1-C2-C3-N4 -17°; C2-C3-N4-C5 -65°; C3-N4-C5-C6 -156°; C5-C6-S7-H19 113°; C2-C3-C8-F9 -180° | 4.02
4: C1-C2-C3-N4 -129°; C2-C3-N4-C5 54°; C3-N4-C5-C6 153°; C5-C6-S7-H19 79°; C2-C3-C8-F9 54° | 4.26